## Acidities, calculated (gas phase, 298.15 K, ±3 kJ/mol)

### CCCOC(=O)c1cccc(N)c1

| ion formed | atom | deprotonation enthalpy (kJ/mol) |
| --- | --- | --- |
| CCCOC(=O)c1cccc([NH-])c1 | N | 1513 |

### CCCOC(=O)c1cccc(NC(C)=O)c1

| ion formed | atom | deprotonation enthalpy (kJ/mol) |
| --- | --- | --- |
| CCCOC(=O)c1cccc([N-]C(C)=O)c1 | N | 1443 |
| [CH2-]C(=O)Nc1cccc(C(=O)OCCC)c1 | C | 1523 |

### CCCOC(=O)c1cccc(OC(C)=O)c1

| ion formed | atom | deprotonation enthalpy (kJ/mol) |
| --- | --- | --- |
| [CH2-]C(=O)Oc1cccc(C(=O)OCCC)c1 | C | 1498 |

### CCOC(=O)c1cccc(C(=O)O)c1

| ion formed | atom | deprotonation enthalpy (kJ/mol) |
| --- | --- | --- |
| CCOC(=O)c1cccc(C(=O)[O-])c1 | O | 1407 |